Bond strengths of COC(=O)C=CCC=O (calculated, isolated molecules, 298.15 K, ±0.02 eV)

| bond | radicals formed | bond dissociation enthalpy (eV) |
| --- | --- | --- |
| C-H | COC(=O)[C]=CCC=O + hydrogen atom ([H]) | 4.872 |
| C-H | COC(=O)C=[C]CC=O + hydrogen atom ([H]) | 4.723 |
| C-C | CO[C]=O + [CH]=CCC=O | 4.601 |
| C-O | methoxy radical (C[O]) + O=[C]C=CCC=O | 4.344 |
| C-H | [CH2]OC(=O)C=CCC=O + hydrogen atom ([H]) | 4.294 |
| C-C | [CH]=CC(=O)OC + [CH2]C=O | 4.131 |
| C-H | COC(=O)C=CC[C]=O + hydrogen atom ([H]) | 3.887 |
| C-O | methyl radical ([CH3]) + [O]C(=O)C=CCC=O | 3.828 |
| C-H | COC(=O)C=C[CH]C=O + hydrogen atom ([H]) | 3.472 |
| C-C | [CH2]C=CC(=O)OC + formyl radical ([CH]=O) | 2.872 |